Conformers of OCCCCC(Cl)Cl, calculated (gas phase, atoms numbered as in the SMILES, hydrogens last, ±0.4 kJ/mol)

conformer: shape | relative energy (kJ/mol)
1: H9-O1-C2-C3 -178°; O1-C2-C3-C4 -75°; C2-C3-C4-C5 59°; C3-C4-C5-C6 54°; C4-C5-C6-Cl7 58° | 0.00
2: H9-O1-C2-C3 180°; O1-C2-C3-C4 -64°; C2-C3-C4-C5 173°; C3-C4-C5-C6 58°; C4-C5-C6-Cl7 59° | 1.66
3: H9-O1-C2-C3 -69°; O1-C2-C3-C4 -61°; C2-C3-C4-C5 178°; C3-C4-C5-C6 -177°; C4-C5-C6-Cl7 174° | 2.59
4: H9-O1-C2-C3 -178°; O1-C2-C3-C4 64°; C2-C3-C4-C5 -180°; C3-C4-C5-C6 -177°; C4-C5-C6-Cl7 -61° | 2.99
5: H9-O1-C2-C3 -179°; O1-C2-C3-C4 -57°; C2-C3-C4-C5 -62°; C3-C4-C5-C6 -171°; C4-C5-C6-Cl7 173° | 3.53